Computed reaction enthalpies from bond strengths (gas phase, 298.15 K, bond dissociation enthalpies in kcal/mol, machine-learned potential, ±0.6 kcal/mol)

COP(=O)(O)OCC(N)=O + OO -> NC(=O)COO + COP(=O)(O)O
Broken: O-P in COP(=O)(O)OCC(N)=O 113.9, O-O in OO 50.1
Formed: O-O in NC(=O)COO 43.5, P-O in COP(=O)(O)O 123.5
ΔH = 164.0 - 167.0 = -3.0 kcal/mol

C#CC(N)C(=O)OCC(F)(F)F + C -> CC(N)C(=O)OCC(F)(F)F + C#C
Broken: C-C in C#CC(N)C(=O)OCC(F)(F)F 100.4, C-H in C 104.7
Formed: C-C in CC(N)C(=O)OCC(F)(F)F 70.5, C-H in C#C 133.2
ΔH = 205.1 - 203.7 = 1.4 kcal/mol

CCC1CCCC(C(C)=O)O1 + Cl -> CCl + CCC1CCCC(C=O)O1
Broken: C-C in CCC1CCCC(C(C)=O)O1 85.7, Cl-H in Cl 103.0
Formed: C-Cl in CCl 83.6, C-H in CCC1CCCC(C=O)O1 89.9
ΔH = 188.7 - 173.5 = 15.2 kcal/mol

CCCC(=O)c1cccc(C(=O)OC)c1 + BrBr -> CCCC(=O)Br + COC(=O)c1cccc(Br)c1
Broken: C-C in CCCC(=O)c1cccc(C(=O)OC)c1 98.2, Br-Br in BrBr 46.0
Formed: C-Br in CCCC(=O)Br 69.9, C-Br in COC(=O)c1cccc(Br)c1 81.9
ΔH = 144.2 - 151.8 = -7.6 kcal/mol

C=CC1CCC(C2CC2)CC1 + O -> OC1CCC(C2CC2)CC1 + C=C
Broken: C-C in C=CC1CCC(C2CC2)CC1 100.0, O-H in O 118.6
Formed: C-O in OC1CCC(C2CC2)CC1 96.0, C-H in C=C 110.5
ΔH = 218.6 - 206.5 = 12.1 kcal/mol

CC(C)(C)c1cc(C(N)=O)on1 + F -> CC(C)(C)F + NC(=O)c1ccno1
Broken: C-C in CC(C)(C)c1cc(C(N)=O)on1 107.2, F-H in F 136.3
Formed: C-F in CC(C)(C)F 116.8, C-H in NC(=O)c1ccno1 117.5
ΔH = 243.5 - 234.3 = 9.2 kcal/mol

CC(C)(C)CN(C=O)C[N+](=O)[O-] + ClCl -> CC(C)(C)C(Cl)N(C=O)C[N+](=O)[O-] + Cl
Broken: C-H in CC(C)(C)CN(C=O)C[N+](=O)[O-] 99.5, Cl-Cl in ClCl 57.8
Formed: C-Cl in CC(C)(C)C(Cl)N(C=O)C[N+](=O)[O-] 82.6, H-Cl in Cl 103.0
ΔH = 157.3 - 185.6 = -28.3 kcal/mol